Reaction enthalpies from bond strengths, calculated (isolated molecules, 298.15 K, bond dissociation enthalpies in kcal/mol, ±0.5 kcal/mol):

C#Cc1ccc(OC(C)=O)[nH]1 + C -> CC + C#Cc1ccc(OC=O)[nH]1: ΔH 10.6 kcal/mol
  broken: C-C in C#Cc1ccc(OC(C)=O)[nH]1 96.0, C-H in C 104.7
  formed: C-C in CC 90.0, C-H in C#Cc1ccc(OC=O)[nH]1 100.1

C#Cc1ccc[nH]1 + O -> C#Cc1ccc(O)[nH]1 + [H][H]: ΔH 18.4 kcal/mol
  broken: C-H in C#Cc1ccc[nH]1 119.8, O-H in O 118.6
  formed: C-O in C#Cc1ccc(O)[nH]1 115.9, H-H in [H][H] 104.1

C=C(C)c1ccc(Br)[nH]1 + Cl -> C=C(C)Cl + Brc1ccc[nH]1: ΔH 12.2 kcal/mol
  broken: C-C in C=C(C)c1ccc(Br)[nH]1 123.2, Cl-H in Cl 103.0
  formed: C-Cl in C=C(C)Cl 94.0, C-H in Brc1ccc[nH]1 120.0

C=C(C)c1ccc(N)[nH]1 + C -> CC + C=Cc1ccc(N)[nH]1: ΔH 5.8 kcal/mol
  broken: C-C in C=C(C)c1ccc(N)[nH]1 94.4, C-H in C 104.7
  formed: C-C in CC 90.0, C-H in C=Cc1ccc(N)[nH]1 103.3